**Reaction energies, calculated (gas phase, 298.15 K, from a machine-learned potential, ±3 kJ/mol)**

reaction: type, ΔH (kJ/mol), Gibbs energy of reaction (kJ/mol)
FC(F)(F)c1nc(Br)cs1 + Cl ⇌ FC(F)(F)c1nc(Cl)cs1 + Br: exchange of bromine for chlorine, 0.6, 0.5
CC(=O)c1cc([N+](=O)[O-])n[nH]1 + C#N ⇌ CC(O)(C#N)c1cc([N+](=O)[O-])n[nH]1: addition of hydrogen cyanide to the carbonyl group, -18.4, 30.0